A distorted molecule, calculated positions (Å) and forces (eV/Å, ±0.009). Atoms in the order of the SMILES, hydrogens last

CC(=O)N[C@H]1C[C@H]1CCO

Energy above the relaxed shape: 6.771 eV

Positions:
C1 -1.246 2.989 -0.510
C2 -0.705 1.614 -1.046
O3 -1.045 0.710 -1.933
N4 0.680 1.235 -0.747
C5 1.307 -0.238 -0.819
C6 2.402 -0.762 0.006
C7 0.957 -1.416 -0.032
C8 0.130 -1.302 1.326
C9 -1.276 -1.875 0.942
O10 -1.991 -0.893 0.571
H11 -1.477 3.437 -1.500
H12 -0.236 3.524 -0.237
H13 -2.049 2.611 -0.013
H14 1.338 1.754 -0.008
H15 1.179 -0.399 -1.959
H16 2.546 0.058 0.965
H17 3.140 -1.127 -0.684
H18 0.891 -2.259 -0.508
H19 0.172 -0.231 1.781
H20 0.669 -2.052 1.939
H21 -1.766 -1.926 2.055
H22 -1.454 -2.739 0.596
H23 -1.554 -0.720 -0.406

Forces:
C1 5.106 -0.918 -4.713
C2 4.618 -5.138 -3.282
O3 -1.808 3.813 3.113
N4 2.008 0.753 4.234
C5 -3.759 2.971 -4.813
C6 -1.280 2.767 1.749
C7 1.064 5.900 5.226
C8 1.826 -1.929 -2.143
C9 2.812 4.014 12.019
O10 -2.116 5.472 -8.507
H11 -0.659 0.102 0.861
H12 -2.628 -0.891 0.789
H13 -2.211 0.431 2.425
H14 -2.482 -0.925 -1.869
H15 1.118 -0.128 1.940
H16 0.227 -2.952 -2.675
H17 0.921 -0.180 0.863
H18 -0.524 -4.656 -2.538
H19 -0.544 -2.104 -0.902
H20 -0.395 0.677 0.326
H21 1.228 -1.171 -1.529
H22 -0.236 -6.484 -3.371
H23 -2.288 0.575 2.795